# Bond lengths and angles of C=C(C)CC(=O)C[C@H](O)NC(C)=O (computed, gas phase, atoms numbered as in the SMILES, hydrogens last)

| bond | length (Å) |
| --- | --- |
| C1=C2 | 1.334 |
| C2-C3 | 1.499 |
| C2-C4 | 1.508 |
| C4-C5 | 1.514 |
| C5=O6 | 1.216 |
| C5-C7 | 1.513 |
| C7-C8 | 1.517 |
| C8-O9 | 1.398 |
| C8-N10 | 1.455 |
| N10-C11 | 1.354 |
| C11-C12 | 1.505 |
| C11=O13 | 1.227 |
| C1-H14 | 1.081 |
| C1-H15 | 1.081 |
| C3-H16 | 1.087 |
| C3-H17 | 1.091 |
| C3-H18 | 1.092 |
| C4-H19 | 1.092 |
| C4-H20 | 1.090 |
| C7-H21 | 1.088 |
| C7-H22 | 1.094 |
| C8-H23 | 1.097 |
| O9-H24 | 0.969 |
| N10-H25 | 1.008 |
| C12-H26 | 1.088 |
| C12-H27 | 1.087 |
| C12-H28 | 1.087 |

| angle | value (degrees) |
| --- | --- |
| C1-C2-C3 | 122.7 |
| C1-C2-C4 | 121.5 |
| C3-C2-C4 | 115.8 |
| C2-C4-C5 | 111.3 |
| C4-C5-O6 | 121.1 |
| C4-C5-C7 | 116.6 |
| O6-C5-C7 | 122.2 |
| C5-C7-C8 | 116.0 |
| C7-C8-O9 | 106.2 |
| C7-C8-N10 | 110.9 |
| O9-C8-N10 | 111.1 |
| C8-N10-C11 | 119.2 |
| N10-C11-C12 | 116.4 |
| N10-C11-O13 | 122.0 |